Distorted molecules, computed positions (Å) and forces (eV/Å, ±0.009). Atoms in the order of the SMILES, hydrogens last

C/C(=C\O)N(C)C:

Energy above the relaxed shape: 1.027 eV

atom  x (Å)   y (Å)   z (Å)   Fx (eV/Å)  Fy (eV/Å)  Fz (eV/Å)
C1    -1.496  -0.044  -1.197  -0.040     -0.107     0.025
C2    -0.493  -0.328  -0.120  -0.726     0.068      -0.802
C3    -0.334  -1.566  0.367   -0.079     -0.117     -0.060
O4    -1.092  -2.612  -0.125  -0.011     0.015      -0.032
N5    0.215   0.786   0.383   -1.336     -1.276     -1.086
C6    1.026   0.325   1.415   3.419      6.939      2.066
C7    0.875   1.576   -0.646  0.261      -0.040     0.204
H8    -2.025  0.883   -0.977  0.000      0.003      0.002
H9    -1.025  0.057   -2.175  0.007      -0.001     -0.018
H10   -2.211  -0.859  -1.258  -0.034     0.003      -0.026
H11   0.377   -1.818  1.138   -0.063     -0.068     -0.059
H12   -1.079  -3.322  0.517   0.006      -0.001     0.006
H13   1.938   -0.157  1.205   0.823      -1.408     -0.631
H14   1.537   1.455   1.826   -1.028     -2.830     -0.758
H15   0.560   0.063   2.307   -1.135     -1.104     1.044
H16   1.270   2.485   -0.195  0.001      -0.034     0.054
H17   0.167   1.860   -1.419  -0.043     -0.053     0.066
H18   1.705   1.031   -1.116  -0.021     0.010      0.004

Bond to hydrogen, length, relaxed length, force on H away from its neighbour:
C1–H8 1.090 1.090 0.003
C1–H9 1.090 1.090 0.019
C1–H10 1.086 1.086 0.022
C3–H11 1.079 1.079 -0.068
O4–H12 0.957 0.957 0.005
C6–H13 1.053 1.100 1.484
C6–H14 1.306 1.089 -3.088
C6–H15 1.040 1.088 1.682
C7–H16 1.089 1.089 -0.006
C7–H17 1.086 1.086 -0.033
C7–H18 1.099 1.099 -0.023

O=C(CCc1ccccc1)Cc1ccc(Cl)cc1:

Energy above the relaxed shape: 1.083 eV

atom  x (Å)   y (Å)   z (Å)   Fx (eV/Å)  Fy (eV/Å)  Fz (eV/Å)
O1    -2.267  -0.141  2.096   0.862      -1.280     -0.423
C2    -1.798  -0.996  1.343   -0.481     1.254      1.245
C3    -2.284  -1.020  -0.079  0.657      -2.459     -0.259
C4    -2.552  0.311   -0.640  -1.423     1.149      -2.537
C5    -1.302  1.129   -0.797  -0.936     0.681      0.994
C6    -0.356  0.860   -1.749  1.369      -0.591     -1.404
C7    0.826   1.604   -1.882  -1.090     0.901      1.426
C8    1.043   2.689   -0.986  -0.263     -0.925     -0.840
C9    0.086   2.989   -0.017  -0.694     -2.319     -1.781
C10   -1.105  2.202   0.056   2.270      1.149      0.069
C11   -0.656  -1.983  1.766   -4.624     -0.865     1.816
C12   0.497   -1.559  1.106   5.567      0.044      -2.611
C13   1.149   -0.358  1.468   -0.145     0.353      -0.226
C14   2.296   0.109   0.832   0.275      -3.127     -1.851
C15   2.921   -0.726  -0.205  -3.007     0.939      2.613
Cl16  4.281   -0.147  -0.956  1.527      0.490      -0.929
C17   2.321   -1.930  -0.560  -0.309     0.808      1.186
C18   1.180   -2.370  0.100   -2.036     0.444      1.134
H19   -3.170  -1.675  -0.105  0.070      0.240      0.102
H20   -1.535  -1.559  -0.688  -0.217     0.212      0.131
H21   -3.061  0.217   -1.700  0.911      0.017      1.978
H22   -3.267  0.845   -0.009  0.121      -0.027     -0.080
H23   -0.506  0.020   -2.434  -0.028     0.255      0.207
H24   1.525   1.385   -2.655  0.402      -0.178     -0.321
H25   1.957   3.259   -1.093  -0.064     0.092      0.161
H26   0.286   3.763   0.638   0.042      1.411      1.300
H27   -1.745  2.448   0.864   -0.910     -0.098     0.392
H28   -0.996  -2.980  1.420   0.308      0.341      0.245
H29   -0.637  -1.981  2.890   0.195      0.069      -1.076
H30   0.712   0.273   2.246   0.026      -0.228     -0.197
H31   2.767   1.010   1.085   0.418      1.071      0.365
H32   2.766   -2.527  -1.292  0.602      -0.822     -1.031
H33   0.706   -3.350  -0.167  0.606      0.997      0.205

Bond to hydrogen, length, relaxed length, force on H away from its neighbour:
C3–H19 1.102 1.094 -0.201
C3–H20 1.106 1.092 -0.323
C4–H21 1.180 1.091 -2.172
C4–H22 1.093 1.089 -0.139
C6–H23 1.094 1.084 -0.322
C7–H24 1.065 1.082 0.533
C8–H25 1.082 1.082 -0.022
C9–H26 1.033 1.083 1.889
C10–H27 1.060 1.082 0.826
C11–H28 1.109 1.091 -0.478
C11–H29 1.124 1.089 -1.072
C13–H30 1.093 1.083 -0.282
C14–H31 1.048 1.080 1.197
C17–H32 1.044 1.081 1.449
C18–H33 1.121 1.082 -1.177